## Calculated isomers (gas phase, 298.15 K, from a machine-learned potential, ±0.014 eV)

### C7H18N6O5S

isomer: enthalpy above the lowest of these (eV)
CN[C@]1(NN)C[C@H](S(=O)(=O)C[N+](=O)[O-])C[C@@]1(O)NN: 0.000
CN[C@]1(NN)C[C@@H](S(=O)(=O)C[N+](=O)[O-])C[C@@]1(O)NN: 0.057
CN[C@]1(NN)C[C@H](S(=O)(=O)C[N+](=O)[O-])C[C@]1(O)NN: 0.099
CN[C@]1(NN)C[C@@H](S(=O)(=O)C[N+](=O)[O-])C[C@]1(O)NN: 0.139

### C6H8O2

CC(=O)C(=O)C1CC1: 0.000
C=C/C=C/C(=O)CO: 0.176